Calculated enthalpies of homolysis of CC(=O)CC(=O)OCC=O (gas phase, 298.15 K, machine-learned potential, ±0.02 eV):

bond: radicals formed; enthalpy of homolysis (eV)
C-O: CC(=O)C[C]=O + [O]CC=O; 4.361
C-H: [CH2]C(=O)CC(=O)OCC=O + [H] (hydrogen atom); 4.229
C-H: CC(=O)[CH]C(=O)OCC=O + [H] (hydrogen atom); 4.042
C-H: CC(=O)CC(=O)OC[C]=O + [H] (hydrogen atom); 3.906
C-H: CC(=O)CC(=O)O[CH]C=O + [H] (hydrogen atom); 3.891
C-C: [CH2]C(C)=O + O=[C]OCC=O; 3.845
C-C: [CH3] (methyl radical) + O=[C]CC(=O)OCC=O; 3.740
C-C: [CH2]OC(=O)CC(C)=O + [CH]=O (formyl radical); 3.561
C-O: CC(=O)CC([O])=O + [CH2]C=O; 3.548
C-C: C[C]=O (acetyl radical) + [CH2]C(=O)OCC=O; 3.423